Enthalpies of homolysis of O=C(O)C(Br)CS, calculated (gas phase, 298.15 K, ±0.4 kcal/mol)

| bond | radicals formed | enthalpy of homolysis (kcal/mol) |
| --- | --- | --- |
| C-Br | O=C(O)[CH]CS + bromine atom ([Br]) | 61.4 |
| C-S | [CH2]C(Br)C(=O)O + sulfanyl radical ([SH]) | 72.8 |
| C-C | O=C(O)[CH]Br + [CH2]S | 77.8 |
| C-C | O=[C]O + SC[CH]Br | 87.1 |
| S-H | O=C(O)C(Br)C[S] + hydrogen atom ([H]) | 87.1 |
| C-H | O=C(O)[C](Br)CS + hydrogen atom ([H]) | 90.6 |
| C-H | O=C(O)C(Br)[CH]S + hydrogen atom ([H]) | 92.1 |
| C-O | O=[C]C(Br)CS + hydroxyl radical ([OH]) | 108.3 |
| O-H | [O]C(=O)C(Br)CS + hydrogen atom ([H]) | 110.7 |